**Computed tautomers (isolated molecules, 298.15 K, ±1.4 kJ/mol)**

tautomer A     tautomer B     ΔH (A to B) (kJ/mol)  ΔG (A to B) (kJ/mol)  B at equilibrium (%)
N=CC(O)=C(O)O  NCC(=O)C(=O)O  -65.3                 -69.2                 >99
N=CC(=O)C(O)O  NCC(=O)C(=O)O  -89.6                 -91.5                 >99
NC=C(O)C(=O)O  NCC(=O)C(=O)O  19.9                  16.7                  <1
N=CC(O)C(=O)O  NCC(=O)C(=O)O  -8.8                  -13.5                 >99